## Calculated bond lengths and angles (isolated molecules, atoms numbered as in the SMILES, hydrogens last)

### CCO[C@H]1[C@@H](C#N)CCC[C@H]1C(=O)N(B(O)O)c1ccccc1

{"bond": "C1-C2", "length_angstrom": 1.507}
{"bond": "C2-O3", "length_angstrom": 1.426}
{"bond": "O3-C4", "length_angstrom": 1.408}
{"bond": "C4-C5", "length_angstrom": 1.542}
{"bond": "C5-C6", "length_angstrom": 1.464}
{"bond": "C6#N7", "length_angstrom": 1.157}
{"bond": "C5-C8", "length_angstrom": 1.535}
{"bond": "C8-C9", "length_angstrom": 1.525}
{"bond": "C9-C10", "length_angstrom": 1.526}
{"bond": "C10-C11", "length_angstrom": 1.535}
{"bond": "C11-C12", "length_angstrom": 1.515}
{"bond": "C12=O13", "length_angstrom": 1.225}
{"bond": "C12-N14", "length_angstrom": 1.385}
{"bond": "N14-B15", "length_angstrom": 1.472}
{"bond": "B15-O16", "length_angstrom": 1.362}
{"bond": "B15-O17", "length_angstrom": 1.347}
{"bond": "N14-C18", "length_angstrom": 1.436}
{"bond": "C18:C19", "length_angstrom": 1.391}
{"bond": "C19:C20", "length_angstrom": 1.390}
{"bond": "C20:C21", "length_angstrom": 1.391}
{"bond": "C21:C22", "length_angstrom": 1.391}
{"bond": "C22:C23", "length_angstrom": 1.390}
{"bond": "C11-C4", "length_angstrom": 1.531}
{"bond": "C23:C18", "length_angstrom": 1.390}
{"bond": "C1-H24", "length_angstrom": 1.088}
{"bond": "C1-H25", "length_angstrom": 1.088}
{"bond": "C1-H26", "length_angstrom": 1.089}
{"bond": "C2-H27", "length_angstrom": 1.094}
{"bond": "C2-H28", "length_angstrom": 1.091}
{"bond": "C4-H29", "length_angstrom": 1.093}
{"bond": "C5-H30", "length_angstrom": 1.094}
{"bond": "C8-H31", "length_angstrom": 1.090}
{"bond": "C8-H32", "length_angstrom": 1.090}
{"bond": "C9-H33", "length_angstrom": 1.090}
{"bond": "C9-H34", "length_angstrom": 1.094}
{"bond": "C10-H35", "length_angstrom": 1.089}
{"bond": "C10-H36", "length_angstrom": 1.091}
{"bond": "C11-H37", "length_angstrom": 1.092}
{"bond": "O16-H38", "length_angstrom": 0.959}
{"bond": "O17-H39", "length_angstrom": 0.973}
{"bond": "C19-H40", "length_angstrom": 1.082}
{"bond": "C20-H41", "length_angstrom": 1.081}
{"bond": "C21-H42", "length_angstrom": 1.080}
{"bond": "C22-H43", "length_angstrom": 1.081}
{"bond": "C23-H44", "length_angstrom": 1.081}

{"angle": "C1-C2-O3", "value_degrees": 107.5}
{"angle": "C2-O3-C4", "value_degrees": 114.3}
{"angle": "O3-C4-C5", "value_degrees": 108.2}
{"angle": "O3-C4-C11", "value_degrees": 111.0}
{"angle": "C5-C4-C11", "value_degrees": 107.5}
{"angle": "C4-C5-C6", "value_degrees": 110.0}
{"angle": "C4-C5-C8", "value_degrees": 110.3}
{"angle": "C6-C5-C8", "value_degrees": 110.7}
{"angle": "C5-C6-N7", "value_degrees": 179.5}
{"angle": "C5-C8-C9", "value_degrees": 110.8}
{"angle": "C8-C9-C10", "value_degrees": 111.9}
{"angle": "C9-C10-C11", "value_degrees": 109.4}
{"angle": "C10-C11-C12", "value_degrees": 111.7}
{"angle": "C10-C11-C4", "value_degrees": 109.4}

### CCO[C@@H]1[C@H](C(=O)N(B(O)O)c2ccccc2)CCC[C@H]1C#N

{"bond": "C1-C2", "length_angstrom": 1.515}
{"bond": "C2-O3", "length_angstrom": 1.427}
{"bond": "O3-C4", "length_angstrom": 1.412}
{"bond": "C4-C5", "length_angstrom": 1.530}
{"bond": "C5-C6", "length_angstrom": 1.518}
{"bond": "C6=O7", "length_angstrom": 1.229}
{"bond": "C6-N8", "length_angstrom": 1.377}
{"bond": "N8-B9", "length_angstrom": 1.473}
{"bond": "B9-O10", "length_angstrom": 1.361}
{"bond": "B9-O11", "length_angstrom": 1.347}
{"bond": "N8-C12", "length_angstrom": 1.436}
{"bond": "C12:C13", "length_angstrom": 1.390}
{"bond": "C13:C14", "length_angstrom": 1.390}
{"bond": "C14:C15", "length_angstrom": 1.391}
{"bond": "C15:C16", "length_angstrom": 1.391}
{"bond": "C16:C17", "length_angstrom": 1.390}
{"bond": "C5-C18", "length_angstrom": 1.538}
{"bond": "C18-C19", "length_angstrom": 1.524}
{"bond": "C19-C20", "length_angstrom": 1.523}
{"bond": "C20-C21", "length_angstrom": 1.535}
{"bond": "C21-C22", "length_angstrom": 1.464}
{"bond": "C22#N23", "length_angstrom": 1.157}
{"bond": "C21-C4", "length_angstrom": 1.535}
{"bond": "C17:C12", "length_angstrom": 1.390}
{"bond": "C1-H24", "length_angstrom": 1.090}
{"bond": "C1-H25", "length_angstrom": 1.090}
{"bond": "C1-H26", "length_angstrom": 1.088}
{"bond": "C2-H27", "length_angstrom": 1.088}
{"bond": "C2-H28", "length_angstrom": 1.092}
{"bond": "C4-H29", "length_angstrom": 1.097}
{"bond": "C5-H30", "length_angstrom": 1.087}
{"bond": "O10-H31", "length_angstrom": 0.959}
{"bond": "O11-H32", "length_angstrom": 0.973}
{"bond": "C13-H33", "length_angstrom": 1.081}
{"bond": "C14-H34", "length_angstrom": 1.081}
{"bond": "C15-H35", "length_angstrom": 1.080}
{"bond": "C16-H36", "length_angstrom": 1.081}
{"bond": "C17-H37", "length_angstrom": 1.081}
{"bond": "C18-H38", "length_angstrom": 1.094}
{"bond": "C18-H39", "length_angstrom": 1.091}
{"bond": "C19-H40", "length_angstrom": 1.090}
{"bond": "C19-H41", "length_angstrom": 1.089}
{"bond": "C20-H42", "length_angstrom": 1.094}
{"bond": "C20-H43", "length_angstrom": 1.089}
{"bond": "C21-H44", "length_angstrom": 1.089}

{"angle": "C1-C2-O3", "value_degrees": 112.4}
{"angle": "C2-O3-C4", "value_degrees": 114.8}
{"angle": "O3-C4-C5", "value_degrees": 108.2}
{"angle": "O3-C4-C21", "value_degrees": 111.1}
{"angle": "C5-C4-C21", "value_degrees": 112.6}
{"angle": "C4-C5-C6", "value_degrees": 110.9}
{"angle": "C4-C5-C18", "value_degrees": 111.2}
{"angle": "C6-C5-C18", "value_degrees": 110.7}
{"angle": "C5-C6-O7", "value_degrees": 120.2}
{"angle": "C5-C6-N8", "value_degrees": 118.6}
{"angle": "O7-C6-N8", "value_degrees": 121.2}
{"angle": "C6-N8-B9", "value_degrees": 121.3}
{"angle": "C6-N8-C12", "value_degrees": 120.8}
{"angle": "B9-N8-C12", "value_degrees": 117.9}

### O=C(NC1(C(=O)F)CCC1)N[C@]1(S(=O)(=O)NC(F)(F)F)CCSC1

{"bond": "O1=C2", "length_angstrom": 1.229}
{"bond": "C2-N3", "length_angstrom": 1.354}
{"bond": "N3-C4", "length_angstrom": 1.440}
{"bond": "C4-C5", "length_angstrom": 1.501}
{"bond": "C5=O6", "length_angstrom": 1.186}
{"bond": "C5-F7", "length_angstrom": 1.339}
{"bond": "C4-C8", "length_angstrom": 1.558}
{"bond": "C8-C9", "length_angstrom": 1.545}
{"bond": "C9-C10", "length_angstrom": 1.545}
{"bond": "C2-N11", "length_angstrom": 1.378}
{"bond": "N11-C12", "length_angstrom": 1.441}
{"bond": "C12-S13", "length_angstrom": 1.840}
{"bond": "S13=O14", "length_angstrom": 1.425}
{"bond": "S13=O15", "length_angstrom": 1.425}
{"bond": "S13-N16", "length_angstrom": 1.645}
{"bond": "N16-C17", "length_angstrom": 1.410}
{"bond": "C17-F18", "length_angstrom": 1.333}
{"bond": "C17-F19", "length_angstrom": 1.323}
{"bond": "C17-F20", "length_angstrom": 1.339}
{"bond": "C12-C21", "length_angstrom": 1.533}
{"bond": "C21-C22", "length_angstrom": 1.524}
{"bond": "C22-S23", "length_angstrom": 1.823}
{"bond": "S23-C24", "length_angstrom": 1.821}
{"bond": "C10-C4", "length_angstrom": 1.561}
{"bond": "C24-C12", "length_angstrom": 1.523}
{"bond": "N3-H25", "length_angstrom": 1.007}
{"bond": "C8-H26", "length_angstrom": 1.085}
{"bond": "C8-H27", "length_angstrom": 1.087}
{"bond": "C9-H28", "length_angstrom": 1.086}
{"bond": "C9-H29", "length_angstrom": 1.086}
{"bond": "C10-H30", "length_angstrom": 1.087}
{"bond": "C10-H31", "length_angstrom": 1.085}
{"bond": "N11-H32", "length_angstrom": 1.007}
{"bond": "N16-H33", "length_angstrom": 1.020}
{"bond": "C21-H34", "length_angstrom": 1.092}
{"bond": "C21-H35", "length_angstrom": 1.087}
{"bond": "C22-H36", "length_angstrom": 1.087}
{"bond": "C22-H37", "length_angstrom": 1.088}
{"bond": "C24-H38", "length_angstrom": 1.087}
{"bond": "C24-H39", "length_angstrom": 1.085}

{"angle": "O1-C2-N3", "value_degrees": 123.1}
{"angle": "O1-C2-N11", "value_degrees": 123.2}
{"angle": "N3-C2-N11", "value_degrees": 113.8}
{"angle": "C2-N3-C4", "value_degrees": 123.7}
{"angle": "N3-C4-C5", "value_degrees": 105.5}
{"angle": "N3-C4-C8", "value_degrees": 119.0}
{"angle": "N3-C4-C10", "value_degrees": 119.6}
{"angle": "C5-C4-C8", "value_degrees": 112.3}
{"angle": "C5-C4-C10", "value_degrees": 111.4}
{"angle": "C8-C4-C10", "value_degrees": 88.6}
{"angle": "C4-C5-O6", "value_degrees": 127.6}
{"angle": "C4-C5-F7", "value_degrees": 111.7}
{"angle": "O6-C5-F7", "value_degrees": 120.7}
{"angle": "C4-C8-C9", "value_degrees": 89.5}

### COCOCOCC(F)F

{"bond": "C1-O2", "length_angstrom": 1.417}
{"bond": "O2-C3", "length_angstrom": 1.390}
{"bond": "C3-O4", "length_angstrom": 1.411}
{"bond": "O4-C5", "length_angstrom": 1.403}
{"bond": "C5-O6", "length_angstrom": 1.406}
{"bond": "O6-C7", "length_angstrom": 1.412}
{"bond": "C7-C8", "length_angstrom": 1.508}
{"bond": "C8-F9", "length_angstrom": 1.358}
{"bond": "C8-F10", "length_angstrom": 1.360}
{"bond": "C1-H11", "length_angstrom": 1.085}
{"bond": "C1-H12", "length_angstrom": 1.093}
{"bond": "C1-H13", "length_angstrom": 1.090}
{"bond": "C3-H14", "length_angstrom": 1.089}
{"bond": "C3-H15", "length_angstrom": 1.092}
{"bond": "C5-H16", "length_angstrom": 1.088}
{"bond": "C5-H17", "length_angstrom": 1.088}
{"bond": "C7-H18", "length_angstrom": 1.089}
{"bond": "C7-H19", "length_angstrom": 1.091}
{"bond": "C8-H20", "length_angstrom": 1.088}

{"angle": "C1-O2-C3", "value_degrees": 112.7}
{"angle": "O2-C3-O4", "value_degrees": 112.8}
{"angle": "C3-O4-C5", "value_degrees": 113.0}
{"angle": "O4-C5-O6", "value_degrees": 112.0}
{"angle": "C5-O6-C7", "value_degrees": 113.8}
{"angle": "O6-C7-C8", "value_degrees": 110.2}
{"angle": "C7-C8-F9", "value_degrees": 109.1}
{"angle": "C7-C8-F10", "value_degrees": 110.3}
{"angle": "F9-C8-F10", "value_degrees": 107.3}

### COc1ccc(COCOCCCl)cc1

{"bond": "C1-O2", "length_angstrom": 1.414}
{"bond": "O2-C3", "length_angstrom": 1.358}
{"bond": "C3:C4", "length_angstrom": 1.394}
{"bond": "C4:C5", "length_angstrom": 1.392}
{"bond": "C5:C6", "length_angstrom": 1.390}
{"bond": "C6-C7", "length_angstrom": 1.502}
{"bond": "C7-O8", "length_angstrom": 1.430}
{"bond": "O8-C9", "length_angstrom": 1.396}
{"bond": "C9-O10", "length_angstrom": 1.402}
{"bond": "O10-C11", "length_angstrom": 1.416}
{"bond": "C11-C12", "length_angstrom": 1.509}
{"bond": "C12-Cl13", "length_angstrom": 1.781}
{"bond": "C6:C14", "length_angstrom": 1.395}
{"bond": "C14:C15", "length_angstrom": 1.385}
{"bond": "C15:C3", "length_angstrom": 1.395}
{"bond": "C1-H16", "length_angstrom": 1.084}
{"bond": "C1-H17", "length_angstrom": 1.091}
{"bond": "C1-H18", "length_angstrom": 1.091}
{"bond": "C4-H19", "length_angstrom": 1.079}
{"bond": "C5-H20", "length_angstrom": 1.082}
{"bond": "C7-H21", "length_angstrom": 1.092}
{"bond": "C7-H22", "length_angstrom": 1.088}
{"bond": "C9-H23", "length_angstrom": 1.090}
{"bond": "C9-H24", "length_angstrom": 1.092}
{"bond": "C11-H25", "length_angstrom": 1.091}
{"bond": "C11-H26", "length_angstrom": 1.094}
{"bond": "C12-H27", "length_angstrom": 1.085}
{"bond": "C12-H28", "length_angstrom": 1.085}
{"bond": "C14-H29", "length_angstrom": 1.083}
{"bond": "C15-H30", "length_angstrom": 1.080}

{"angle": "C1-O2-C3", "value_degrees": 117.0}
{"angle": "O2-C3-C4", "value_degrees": 124.3}
{"angle": "O2-C3-C15", "value_degrees": 115.8}
{"angle": "C4-C3-C15", "value_degrees": 119.9}
{"angle": "C3-C4-C5", "value_degrees": 119.4}
{"angle": "C4-C5-C6", "value_degrees": 121.4}
{"angle": "C5-C6-C7", "value_degrees": 120.4}
{"angle": "C5-C6-C14", "value_degrees": 118.4}
{"angle": "C7-C6-C14", "value_degrees": 121.2}
{"angle": "C6-C7-O8", "value_degrees": 113.0}
{"angle": "C7-O8-C9", "value_degrees": 113.4}
{"angle": "O8-C9-O10", "value_degrees": 113.1}
{"angle": "C9-O10-C11", "value_degrees": 112.8}
{"angle": "O10-C11-C12", "value_degrees": 106.3}

### N#CCC(=O)C(=O)CC1CCC1

{"bond": "N1#C2", "length_angstrom": 1.155}
{"bond": "C2-C3", "length_angstrom": 1.457}
{"bond": "C3-C4", "length_angstrom": 1.519}
{"bond": "C4=O5", "length_angstrom": 1.204}
{"bond": "C4-C6", "length_angstrom": 1.537}
{"bond": "C6=O7", "length_angstrom": 1.211}
{"bond": "C6-C8", "length_angstrom": 1.500}
{"bond": "C8-C9", "length_angstrom": 1.509}
{"bond": "C9-C10", "length_angstrom": 1.544}
{"bond": "C10-C11", "length_angstrom": 1.545}
{"bond": "C11-C12", "length_angstrom": 1.544}
{"bond": "C12-C9", "length_angstrom": 1.545}
{"bond": "C3-H13", "length_angstrom": 1.090}
{"bond": "C3-H14", "length_angstrom": 1.090}
{"bond": "C8-H15", "length_angstrom": 1.094}
{"bond": "C8-H16", "length_angstrom": 1.094}
{"bond": "C9-H17", "length_angstrom": 1.091}
{"bond": "C10-H18", "length_angstrom": 1.091}
{"bond": "C10-H19", "length_angstrom": 1.088}
{"bond": "C11-H20", "length_angstrom": 1.089}
{"bond": "C11-H21", "length_angstrom": 1.087}
{"bond": "C12-H22", "length_angstrom": 1.092}
{"bond": "C12-H23", "length_angstrom": 1.086}

{"angle": "N1-C2-C3", "value_degrees": 179.3}
{"angle": "C2-C3-C4", "value_degrees": 112.4}
{"angle": "C3-C4-O5", "value_degrees": 124.3}
{"angle": "C3-C4-C6", "value_degrees": 114.5}
{"angle": "O5-C4-C6", "value_degrees": 121.2}
{"angle": "C4-C6-O7", "value_degrees": 118.3}
{"angle": "C4-C6-C8", "value_degrees": 116.7}
{"angle": "O7-C6-C8", "value_degrees": 124.9}
{"angle": "C6-C8-C9", "value_degrees": 112.9}
{"angle": "C8-C9-C10", "value_degrees": 118.3}
{"angle": "C8-C9-C12", "value_degrees": 118.9}
{"angle": "C10-C9-C12", "value_degrees": 88.2}
{"angle": "C9-C10-C11", "value_degrees": 88.1}
{"angle": "C10-C11-C12", "value_degrees": 88.2}